## Geometry and vibrations, calculated (isolated molecules, Å, at the energy minimum)

### C[C@@]1(/C=N/O)CSC[C@H]2CNC[C@H](NCc3ccccc3)[C@H]21, C17H25N3OS

47
C[C@@]1(/C=N/O)CSC[C@H]2CNC[C@H](NCc3ccccc3)[C@H]21
S -0.1983 -2.8352 -2.0790
H -0.7864 1.8252 1.8436
H 1.7870 -0.1359 -0.5012
H 1.1303 -2.3852 -0.1542
H 2.3739 -0.2562 -2.8513
C 1.1350 -2.0142 -1.1821
C 2.3010 0.4082 2.0618
H 3.9513 -0.9143 2.4154
H -1.3199 -2.4486 -0.0150
H -3.7766 -0.5578 -0.5606
H 0.6362 2.7767 2.2643
H -1.3353 -0.4416 -3.2846
H -2.3445 0.8385 -2.5877
H -2.4396 -2.6091 -1.3727
H 2.1459 1.8466 -1.8667
H 2.8634 1.0782 1.4250
H 2.6419 -2.4604 3.8390
H -0.8236 -0.0041 3.2809
C -2.0877 -0.2177 -2.5345
C 0.2283 -0.1933 3.1101
C 2.9071 -0.7145 2.6130
C 1.0229 -0.4977 -1.1981
C -0.2941 1.5795 -0.6891
C -2.7776 -0.2992 -0.2081
C 1.3887 0.1078 -2.5526
H 0.6909 -0.2046 -3.3303
H 0.2518 -1.9904 4.2832
N -2.6359 0.1878 0.9574
H -0.2891 -0.2278 0.4423
N 0.6476 2.1218 0.3000
O -3.8876 0.3037 1.5926
H 0.2418 3.1921 -2.0059
H -0.5937 1.8841 -2.8124
H 0.7200 3.1171 0.1378
C -0.3052 0.0373 -0.6173
C 0.9537 0.6779 2.3009
H -3.6582 0.6894 2.4408
C 0.1588 2.1033 -2.0573
C 0.8315 -1.3180 3.6661
H -1.3125 1.9439 -0.4949
H -2.9847 -0.7870 -2.7865
C 2.1728 -1.5835 3.4158
C 0.2969 1.9027 1.7045
N 1.4284 1.5665 -2.5256
H 2.0684 -2.3312 -1.6485
C -1.5040 -2.1497 -1.0499
C -1.6212 -0.6108 -1.1281

Vibrational wavenumbers, cm⁻¹: 22, 34, 58, 64, 85, 96, 123, 138, 154, 165, 212, 217, 234, 259, 287, 296, 308, 314, 323, 346, 354, 376, 388, 390, 413, 435, 457, 471, 497, 529, 558, 591, 595, 627, 674, 710, 714, 733, 746, 758, 778, 788, 825, 845, 850, 860, 867, 901, 912, 922, 930, 964, 966, 974, 980, 988, 998, 1005, 1010, 1018, 1044, 1050, 1053, 1080, 1098, 1108, 1120, 1135, 1152, 1168, 1171, 1183, 1192, 1196, 1215, 1233, 1241, 1262, 1278, 1281, 1300, 1310, 1311, 1328, 1333, 1340, 1347, 1357, 1372, 1376, 1390, 1397, 1411, 1413, 1422, 1434, 1460, 1468, 1477, 1483, 1489, 1493, 1502, 1509, 1518, 1522, 1531, 1632, 1652, 1696, 2968, 3010, 3015, 3026, 3032, 3034, 3038, 3042, 3058, 3063, 3088, 3091, 3091, 3093, 3105, 3118, 3160, 3172, 3177, 3187, 3194, 3205, 3501, 3527, 3839
Zero-point energy: 255.2 kcal/mol
Entropy at 298.15 K (vibrations below 60 cm^-1 counted as 60): 609.2 J/(mol K)
Rotational constants (GHz): 0.314, 0.233, 0.217

### C[C@@]1(/C=N\O)CSC[C@@H]2CNC[C@H](NCc3ccccc3)[C@@H]21, C17H25N3OS

47
C[C@@]1(/C=N\O)CSC[C@@H]2CNC[C@H](NCc3ccccc3)[C@@H]21
H -3.1517 -1.2726 2.4515
C -2.0358 1.0065 1.0831
H 2.2238 -0.4102 -6.0952
C -0.9026 0.0985 1.6181
H 3.1157 1.9580 -2.6392
H 0.2849 -2.9999 0.9496
H 2.5092 -0.5190 -0.2487
C 0.7432 1.9963 1.5811
H 1.2612 -1.5449 4.3319
H -1.8775 0.7645 -1.0749
H 1.0813 -1.7725 -2.1960
H -0.7142 2.5638 2.8922
H -1.9420 -2.9049 0.1186
O 0.5804 -1.3591 3.6812
C -2.6157 0.6480 -0.2809
N 0.8678 -2.3126 2.6849
H -3.4492 1.3148 -0.5076
C 2.6896 1.0649 -3.0787
H 0.1421 1.0517 -0.8491
H 2.5693 1.2237 -0.4949
H -2.8599 0.9420 1.7986
C -1.7330 -1.8336 0.1218
H 1.2216 -0.0999 1.5745
H -0.8601 0.2965 2.6913
N -0.4429 2.7692 1.9399
H 1.2597 2.5294 0.7770
C 1.5950 -1.2227 -4.2075
H -2.3738 3.1476 1.2486
C 2.0988 0.1123 -2.2544
C 2.1897 -0.2639 -5.0249
C -1.5436 2.4722 1.0413
H 1.4101 1.9933 2.4428
C 0.0414 -2.2675 1.7133
H 3.1987 1.6284 -5.0873
H -2.4576 -2.8876 2.5094
S -3.2690 -1.0275 -0.3547
H -0.9783 -1.6190 -0.6345
C 0.4729 0.5392 1.1077
N 0.6251 0.3242 -0.3331
H 1.1681 -2.1150 -4.6432
H -1.8265 -1.6285 3.5787
H -1.1965 2.7088 0.0295
C -1.2036 -1.4248 1.5091
C 2.0208 0.3114 -0.7654
C 1.5497 -1.0339 -2.8332
C -2.2242 -1.8249 2.5863
C 2.7375 0.8795 -4.4588

Vibrational wavenumbers, cm⁻¹: 17, 23, 37, 62, 75, 88, 113, 141, 154, 166, 207, 223, 228, 240, 255, 271, 283, 313, 316, 333, 341, 368, 388, 411, 423, 444, 455, 467, 502, 532, 586, 598, 627, 630, 709, 724, 729, 748, 767, 780, 785, 801, 820, 831, 852, 860, 865, 885, 890, 921, 929, 934, 968, 970, 987, 988, 1006, 1008, 1017, 1020, 1039, 1049, 1054, 1066, 1099, 1103, 1126, 1146, 1158, 1169, 1172, 1185, 1195, 1204, 1220, 1226, 1238, 1251, 1269, 1283, 1303, 1311, 1323, 1337, 1344, 1351, 1358, 1363, 1364, 1372, 1380, 1384, 1392, 1408, 1408, 1420, 1457, 1469, 1483, 1487, 1487, 1494, 1503, 1505, 1506, 1518, 1533, 1634, 1655, 1700, 2971, 3006, 3016, 3027, 3042, 3044, 3044, 3047, 3051, 3080, 3082, 3095, 3098, 3106, 3119, 3143, 3147, 3169, 3176, 3186, 3196, 3206, 3492, 3528, 3838
Zero-point energy: 255.2 kcal/mol
Entropy at 298.15 K (vibrations below 60 cm^-1 counted as 60): 615.7 J/(mol K)
Rotational constants (GHz): 0.361, 0.172, 0.167

### C[C@@]1(/C=N\O)CSC[C@@H]2CNC[C@H](NCc3ccccc3)[C@H]21, C17H25N3OS

47
C[C@@]1(/C=N\O)CSC[C@@H]2CNC[C@H](NCc3ccccc3)[C@H]21
H -0.3696 -0.5868 2.1111
C -0.6696 -2.0345 -0.1583
H -3.8917 0.9069 -0.2082
H -1.0715 -2.9314 1.7857
H -1.3164 -0.0622 -0.7199
H 2.7699 0.1657 -1.7784
H -2.7573 -1.0991 1.7195
C -2.7651 -0.7036 0.6987
C 2.4023 1.7851 -0.4252
H 1.5200 -2.1807 -0.5819
N 0.7384 -1.3361 -2.1626
N 0.8483 0.3847 0.7903
H 0.3987 2.3446 0.0548
C 5.1217 2.3739 -0.7161
H -4.0557 0.8008 1.5492
C -1.6153 -2.9164 -1.0013
S -3.1766 -3.2937 -0.1854
C -1.2945 1.3047 1.7984
C -3.7073 -1.5773 -0.1162
H -4.7058 -1.5638 0.3227
C 0.5820 -1.8279 -0.9946
O -0.4598 -0.8380 -2.7251
H -1.8382 -2.4410 -1.9529
N -2.2746 1.7207 0.8109
C 0.9536 1.4401 -0.2212
C 4.5606 1.2975 -1.3979
C 2.9717 2.8619 0.2515
H -0.1558 -0.5235 -3.5794
H -0.6070 2.1286 1.9938
H 4.7521 3.9981 0.6384
H 2.3488 3.4778 0.8890
H 0.5912 -2.3422 1.5866
H 5.1766 0.6881 -2.0446
H 0.5216 1.0714 -1.1511
H 1.4329 0.6383 1.5777
H -1.1278 -3.8698 -1.2051
C 3.2101 1.0028 -1.2519
H -2.6618 2.6237 1.0466
C -3.3407 0.7284 0.7179
C -0.2465 -2.8232 1.0850
H 6.1720 2.6015 -0.8315
C -1.3133 -0.6582 0.1931
C 4.3246 3.1575 0.1098
H 0.0720 -3.8248 0.7916
H -1.7619 1.0394 2.7591
C -0.5009 0.0901 1.2657
H -3.7843 -1.1979 -1.1384

Vibrational wavenumbers, cm⁻¹: 26, 39, 45, 68, 92, 106, 118, 124, 164, 170, 205, 219, 245, 257, 286, 289, 295, 315, 345, 346, 356, 390, 402, 412, 425, 433, 457, 483, 501, 510, 553, 584, 605, 629, 652, 715, 728, 750, 768, 781, 782, 814, 842, 849, 859, 866, 868, 884, 892, 927, 937, 946, 958, 977, 979, 994, 1003, 1010, 1018, 1019, 1039, 1050, 1064, 1071, 1103, 1116, 1130, 1145, 1160, 1172, 1173, 1193, 1198, 1199, 1215, 1235, 1244, 1248, 1257, 1270, 1290, 1299, 1317, 1332, 1336, 1344, 1351, 1358, 1362, 1374, 1380, 1386, 1402, 1412, 1417, 1423, 1464, 1474, 1476, 1488, 1497, 1502, 1505, 1516, 1518, 1525, 1535, 1633, 1655, 1696, 2934, 2958, 2996, 3015, 3028, 3039, 3051, 3061, 3066, 3072, 3088, 3092, 3096, 3111, 3135, 3137, 3162, 3163, 3176, 3184, 3193, 3204, 3506, 3540, 3840
Zero-point energy: 255.5 kcal/mol
Entropy at 298.15 K (vibrations below 60 cm^-1 counted as 60): 607.7 J/(mol K)
Rotational constants (GHz): 0.507, 0.162, 0.139